**Conformers (calculated, gas phase, atoms numbered as in the SMILES, hydrogens last, machine-learned potential, ±0.1 kcal/mol)**

**O=C(O)C/C=C/Cc1ccccc1**

conformer: shape, relative energy (kcal/mol)
- 1: O1-C2-O3-H14 0°; O1-C2-C4-C5 -6°; C2-C4-C5-C6 -124°; C5-C6-C7-C8 -117°; C6-C7-C8-C9 55°, 0.00
- 2: O1-C2-O3-H14 0°; O1-C2-C4-C5 4°; C2-C4-C5-C6 122°; C5-C6-C7-C8 -4°; C6-C7-C8-C9 -92°, 0.32
- 3: O1-C2-O3-H14 0°; O1-C2-C4-C5 10°; C2-C4-C5-C6 127°; C5-C6-C7-C8 -122°; C6-C7-C8-C9 57°, 0.35
- 4: O1-C2-O3-H14 -1°; O1-C2-C4-C5 -13°; C2-C4-C5-C6 -131°; C5-C6-C7-C8 117°; C6-C7-C8-C9 -67°, 0.36
- 5: O1-C2-O3-H14 1°; O1-C2-C4-C5 -117°; C2-C4-C5-C6 115°; C5-C6-C7-C8 -119°; C6-C7-C8-C9 -104°, 0.70

**O=C(O)C/C=C\Cc1ccccc1**

- 1: O1-C2-O3-H14 -2°; O1-C2-C4-C5 103°; C2-C4-C5-C6 -102°; C5-C6-C7-C8 116°; C6-C7-C8-C9 -79°, 0.00
- 2: O1-C2-O3-H14 -1°; O1-C2-C4-C5 102°; C2-C4-C5-C6 -104°; C5-C6-C7-C8 115°; C6-C7-C8-C9 -77°, 0.00
- 3: O1-C2-O3-H14 -1°; O1-C2-C4-C5 -11°; C2-C4-C5-C6 109°; C5-C6-C7-C8 -109°; C6-C7-C8-C9 43°, 0.26
- 4: O1-C2-O3-H14 0°; O1-C2-C4-C5 7°; C2-C4-C5-C6 133°; C5-C6-C7-C8 118°; C6-C7-C8-C9 101°, 0.95
- 5: O1-C2-O3-H14 1°; O1-C2-C4-C5 -96°; C2-C4-C5-C6 -96°; C5-C6-C7-C8 -124°; C6-C7-C8-C9 -131°, 1.02

**O=C(O)C/C=C/Oc1ccccc1**

- 1: O1-C2-O3-H14 0°; O1-C2-C4-C5 -7°; C2-C4-C5-C6 -128°; C5-C6-O7-C8 -148°; C6-O7-C8-C9 -155°, 0.00
- 2: O1-C2-O3-H14 0°; O1-C2-C4-C5 6°; C2-C4-C5-C6 122°; C5-C6-O7-C8 7°; C6-O7-C8-C9 70°, 0.34
- 3: O1-C2-O3-H14 -1°; O1-C2-C4-C5 -7°; C2-C4-C5-C6 -124°; C5-C6-O7-C8 -6°; C6-O7-C8-C9 -74°, 0.35
- 4: O1-C2-O3-H14 -1°; O1-C2-C4-C5 79°; C2-C4-C5-C6 119°; C5-C6-O7-C8 150°; C6-O7-C8-C9 155°, 0.50

**O=C(O)C/C=C\Oc1ccccc1**

- 1: O1-C2-O3-H14 0°; O1-C2-C4-C5 9°; C2-C4-C5-C6 140°; C5-C6-O7-C8 -149°; C6-O7-C8-C9 -153°, 0.00
- 2: O1-C2-O3-H14 0°; O1-C2-C4-C5 -8°; C2-C4-C5-C6 -129°; C5-C6-O7-C8 -152°; C6-O7-C8-C9 30°, 0.35
- 3: O1-C2-O3-H14 -1°; O1-C2-C4-C5 125°; C2-C4-C5-C6 -116°; C5-C6-O7-C8 -153°; C6-O7-C8-C9 -154°, 0.97

**O=C(O)C/C=C/[N+](=O)[O-]**

- 1: O1-C2-O3-H10 0°; O1-C2-C4-C5 8°; C2-C4-C5-C6 131°; C5-C6-N7-O8 -1°, 0.00
- 2: O1-C2-O3-H10 -1°; O1-C2-C4-C5 -5°; C2-C4-C5-C6 -2°; C5-C6-N7-O8 178°, 0.27
- 3: O1-C2-O3-H10 0°; O1-C2-C4-C5 129°; C2-C4-C5-C6 -122°; C5-C6-N7-O8 179°, 0.42

14
O=C(O)C/C=C/[N+](=O)[O-] conformer 1, 0.00 kcal/mol
O -1.16 -2.12 0.41
C -1.57 -1.03 0.71
O -2.84 -0.80 1.11
C -0.77 0.25 0.71
C 0.58 0.06 0.11
C 1.07 0.87 -0.81
N 2.41 0.67 -1.35
O 3.09 -0.25 -0.92
O 2.75 1.47 -2.22
H -3.29 -1.65 1.10
H -1.34 1.02 0.20
H -0.68 0.56 1.75
H 1.19 -0.77 0.46
H 0.57 1.72 -1.26

14
O=C(O)C/C=C/[N+](=O)[O-] conformer 2, 0.27 kcal/mol
O -1.45 0.31 1.46
C -0.43 0.93 1.49
O -0.13 1.79 2.48
C 0.69 0.92 0.48
C 0.60 -0.06 -0.65
C -0.34 -0.97 -0.86
N -0.23 -1.84 -2.02
O -1.11 -2.69 -2.13
O 0.70 -1.69 -2.80
H -0.88 1.78 3.09
H 0.77 1.93 0.08
H 1.62 0.76 1.02
H 1.41 -0.01 -1.37
H -1.22 -1.16 -0.27

14
O=C(O)C/C=C/[N+](=O)[O-] conformer 3, 0.42 kcal/mol
O 0.60 -0.99 -2.79
C 0.89 -0.31 -1.84
O 2.13 -0.24 -1.33
C -0.07 0.58 -1.09
C -0.03 0.34 0.38
C -1.11 -0.01 1.07
N -1.03 -0.23 2.51
O -2.08 -0.53 3.06
O 0.05 -0.10 3.07
H 2.68 -0.83 -1.86
H -1.06 0.43 -1.50
H 0.23 1.61 -1.29
H 0.91 0.45 0.91
H -2.10 -0.17 0.69

**O=C(O)C/C=C\[SiH3]**

- 1: O1-C2-O3-H8 -1°; O1-C2-C4-C5 -12°; C2-C4-C5-C6 -136°, 0.00
- 2: O1-C2-O3-H8 -1°; O1-C2-C4-C5 -14°; C2-C4-C5-C6 -134°, 0.03
- 3: O1-C2-O3-H8 -1°; O1-C2-C4-C5 115°; C2-C4-C5-C6 -109°, 0.44
- 4: O1-C2-O3-H8 177°; O1-C2-C4-C5 -146°; C2-C4-C5-C6 -104°, 3.94
- 5: O1-C2-O3-H8 177°; O1-C2-C4-C5 -149°; C2-C4-C5-C6 -106°, 3.98

15
O=C(O)C/C=C\[SiH3] conformer 1, 0.00 kcal/mol
O -1.42 -2.11 1.32
C -1.35 -0.91 1.44
O -1.68 -0.26 2.57
C -0.92 0.06 0.37
C -0.30 -0.63 -0.81
C 0.81 -0.24 -1.45
Si 1.92 1.21 -1.08
H -1.96 -0.94 3.20
H -1.83 0.59 0.06
H -0.27 0.80 0.81
H -0.83 -1.52 -1.14
H 1.10 -0.85 -2.30
H 1.61 1.82 0.22
H 1.78 2.23 -2.13
H 3.32 0.75 -1.07

15
O=C(O)C/C=C\[SiH3] conformer 2, 0.03 kcal/mol
O -2.51 0.98 -0.94
C -1.95 0.93 0.12
O -2.60 0.99 1.30
C -0.46 0.83 0.33
C 0.26 0.46 -0.93
C 1.22 -0.47 -1.04
Si 1.94 -1.57 0.27
H -3.54 1.08 1.08
H -0.14 1.82 0.67
H -0.27 0.15 1.15
H -0.05 1.01 -1.81
H 1.64 -0.59 -2.04
H 1.35 -1.32 1.60
H 3.40 -1.34 0.36
H 1.72 -2.98 -0.10

15
O=C(O)C/C=C\[SiH3] conformer 3, 0.44 kcal/mol
O -0.19 2.38 1.17
C -0.68 1.88 0.19
O -1.95 2.13 -0.20
C 0.01 0.92 -0.74
C -0.66 -0.43 -0.69
C -0.14 -1.54 -0.15
Si 1.51 -1.77 0.69
H -2.32 2.73 0.46
H 1.05 0.86 -0.44
H -0.06 1.32 -1.75
H -1.65 -0.47 -1.13
H -0.77 -2.42 -0.19
H 2.42 -0.64 0.46
H 2.13 -3.01 0.17
H 1.31 -1.94 2.15

15
O=C(O)C/C=C\[SiH3] conformer 4, 3.94 kcal/mol
O -1.25 2.95 0.75
C -0.93 1.93 0.22
O -1.65 1.41 -0.79
C 0.28 1.11 0.65
C 0.98 0.43 -0.48
C 0.89 -0.88 -0.76
Si -0.05 -2.14 0.24
H -1.21 0.62 -1.12
H 0.95 1.79 1.18
H -0.09 0.38 1.38
H 1.57 1.07 -1.13
H 1.43 -1.23 -1.64
H -1.49 -1.80 0.27
H 0.44 -2.18 1.63
H 0.12 -3.47 -0.38